Distorted molecules: calculated positions (Å) and forces (eV/Å, ±0.009); atoms in the order of the SMILES, hydrogens last

CC(C)(C)CC(=S)OCCl

Energy above the relaxed shape: 2.333 eV

23
positions, forces
C -0.166 -1.723 -0.863 0.024 0.003 -0.037
C -0.053 -0.213 -1.045 0.064 -0.162 -0.122
C -0.439 0.150 -2.478 -0.040 0.028 0.012
C 1.382 0.233 -0.782 0.051 0.003 0.116
C -1.054 0.529 -0.123 -1.400 -0.844 -2.234
C -1.159 0.034 1.195 6.888 7.559 -2.068
S -1.697 -0.813 2.216 -4.268 -6.035 5.755
O 0.088 1.100 1.829 -0.350 -0.475 0.472
C 0.480 0.958 3.167 -0.804 0.396 -2.019
Cl 1.664 -0.354 3.354 0.366 -0.456 0.191
H -1.188 -2.065 -1.030 -0.053 -0.023 -0.043
H 0.129 -2.030 0.140 0.069 -0.006 0.010
H 0.485 -2.230 -1.576 -0.023 0.004 0.030
H -0.370 1.228 -2.642 0.005 -0.021 0.005
H -1.459 -0.164 -2.700 0.003 0.000 -0.007
H 0.229 -0.343 -3.184 0.022 0.013 0.002
H 1.478 1.317 -0.854 -0.012 -0.034 0.023
H 1.726 -0.072 0.206 -0.066 0.069 -0.009
H 2.045 -0.217 -1.523 -0.043 -0.014 -0.042
H -0.954 1.602 -0.301 0.030 -0.177 0.827
H -2.064 0.220 -0.389 -0.366 0.254 -1.409
H -0.368 0.724 3.801 -0.082 -0.092 0.301
H 0.975 1.883 3.437 -0.016 0.010 0.246

CO[C@H](O)/C=C\C(=O)CCl

Energy above the relaxed shape: 1.880 eV

19
positions, forces
C -1.844 1.724 2.273 2.792 0.683 3.308
O -1.883 1.213 1.058 -1.605 -2.504 -3.065
C -0.684 0.704 0.613 -1.791 1.800 -3.391
O 0.057 1.844 0.301 5.747 -1.162 0.801
C -0.969 0.148 -0.764 3.427 -3.263 -0.685
C -0.037 -0.630 -1.488 0.241 2.175 4.467
C 1.339 -1.000 -1.017 -0.710 -0.006 0.053
O 1.832 -0.381 -0.117 1.159 1.251 1.691
C 2.185 -2.113 -1.647 0.843 0.994 0.030
Cl 1.226 -3.537 -1.709 -0.765 -1.486 -0.194
H -1.445 0.966 2.977 0.086 0.198 0.092
H -2.803 1.931 2.669 -0.955 0.828 -0.108
H -1.088 2.544 2.240 -1.004 0.059 0.765
H -0.194 -0.001 1.227 0.468 -0.614 1.181
H 1.080 1.420 0.288 -3.726 1.832 -0.172
H -1.910 0.217 -1.222 -1.238 0.446 -0.194
H -0.356 -1.174 -2.247 -1.581 -1.819 -3.752
H 2.302 -1.730 -2.670 0.593 -0.493 0.066
H 3.189 -2.375 -1.118 -1.982 1.081 -0.895

CC#CNC(C(=O)O)C(=O)O

Energy above the relaxed shape: 0.402 eV

18
positions, forces
C -1.217 -0.222 3.506 -0.357 0.384 0.949
C -0.659 0.185 2.221 0.418 0.299 -0.663
C -0.190 0.602 1.181 -0.185 -1.075 0.496
N 0.436 0.818 -0.025 -0.215 3.863 1.089
C 0.123 0.004 -1.104 -1.101 -2.520 -2.385
C 1.226 -1.040 -1.400 0.161 -0.356 -0.371
O 1.150 -1.864 -2.308 0.070 1.223 1.328
O 2.264 -0.918 -0.583 0.080 -0.610 -0.521
C -0.148 0.798 -2.435 -0.508 2.320 1.925
O -0.337 2.010 -2.338 0.380 -2.122 -0.576
O -0.238 0.098 -3.536 -0.703 2.149 -0.569
H -0.639 -1.018 4.003 -0.026 0.350 -0.365
H -2.244 -0.610 3.392 0.406 0.348 0.060
H -1.226 0.661 4.207 -0.126 -0.915 -0.712
H 0.266 1.836 -0.303 0.544 -1.640 0.158
H -0.794 -0.615 -0.927 0.527 0.487 -0.194
H 2.085 -0.152 -0.009 -0.138 0.072 0.020
H 0.100 -0.758 -3.379 0.776 -2.258 0.330